## Tautomeric equilibria (calculated, isolated molecules, 298.15 K, ±0.4 kcal/mol)

| tautomer A | tautomer B | ΔH (A to B) (kcal/mol) | ΔG (A to B) (kcal/mol) |
| --- | --- | --- | --- |
| NCNC(=O)OCCl | NCN=C(O)OCCl | 22.3 | 21.9 |
| NCNC(=O)OCF | NCN=C(O)OCF | 17.6 | 18.6 |
| NCOC(=O)NCC=O | NCOC(=O)NC=CO | 5.1 | 5.2 |
| NCOC(=O)NCC=O | NCOC(O)=NCC=O | 20.3 | 20.7 |
| NCOC(=O)NCC=O | NCOC(O)=NC=CO | 23.8 | 23.2 |
| NCOC(=O)NCCO | NCOC(O)=NCCO | 18.1 | 18.8 |